## Computed bond dissociation enthalpies of FC(F)C1COC1 (gas phase, 298.15 K, ±1.8 kJ/mol)

bond: radicals formed | bond dissociation enthalpy (kJ/mol)
- C-F: [F] + F[CH]C1COC1 | 503
- C-C: F[CH]F + [CH]1COC1 | 406
- C-H: F[C](F)C1COC1 + [H] | 425
- C-H: FC(F)[C]1COC1 + [H] | 432
- C-H: FC(F)C1[CH]OC1 + [H] | 401